## Geometry and vibrations of CC(=O)N[C@@H]1[C@@H](O)CC[C@H](O)O[C@@H]1O, C8H15NO5, computed (isolated molecules, Å, at the energy minimum)

Frequencies (harmonic, cm-1): 44, 54, 86, 107, 118, 156, 171, 243, 257, 270, 294, 314, 338, 358, 395, 432, 446, 477, 487, 506, 545, 552, 600, 629, 652, 672, 764, 791, 889, 909, 964, 990, 1014, 1033, 1048, 1063, 1080, 1103, 1104, 1119, 1146, 1162, 1180, 1204, 1258, 1263, 1285, 1306, 1330, 1349, 1352, 1372, 1388, 1403, 1410, 1412, 1423, 1450, 1464, 1481, 1486, 1494, 1495, 1499, 1557, 1719, 2994, 3030, 3047, 3060, 3066, 3068, 3075, 3102, 3117, 3147, 3150, 3630, 3663, 3783, 3829
Zero-point energy: 154.0 kcal/mol
Entropy at 298.15 K (vibrations below 60 cm^-1 counted as 60): 490.9 J/(mol K)
Rotational constants (GHz): 1.357, 0.436, 0.368

29
CC(=O)N[C@@H]1[C@@H](O)CC[C@H](O)O[C@@H]1O C8H15NO5
C 1.3038 -2.2857 0.2961
H 3.1749 -1.5219 1.0280
O -0.3300 -0.3485 -2.4477
H 0.3423 -2.5223 0.7501
C 2.1130 -1.4461 1.2628
C 0.5644 0.4286 1.1627
C -3.0196 2.8045 -0.7820
N -1.2279 1.2990 -0.1383
C 0.0455 0.6030 -0.2599
H -3.7270 2.5374 -1.5635
O 1.8849 -0.0537 1.2075
H 0.9210 -2.3525 -1.8198
O -0.3583 -0.3664 1.8611
C 1.1042 -1.6029 -1.0509
H 1.8403 -3.2256 0.1723
O 1.8732 -1.9329 2.5693
C -1.7027 2.1402 -1.0838
H 0.0848 -0.7261 2.6373
H -2.8751 3.8817 -0.8178
H -3.4250 2.5260 0.1876
C -0.0997 -0.6743 -1.0887
H -0.5416 0.5929 -2.5266
H -0.9645 -1.2232 -0.6971
H 0.7389 1.2688 -0.7772
H -1.8100 1.0563 0.6452
O -1.0983 2.3548 -2.1287
H 0.6315 1.4224 1.6139
H 1.9988 -1.0542 -1.3541
H 2.5583 -1.5793 3.1421